**Calculated reaction energies (isolated molecules, 298.15 K, from a machine-learned potential, ±3 kJ/mol)**

reaction: reaction enthalpy (kJ/mol); Gibbs energy of reaction (kJ/mol)
CC(=O)OC(C)CS(C)(=O)=O + C -> CCOC(C)=O + CCS(C)(=O)=O: 23; 6
CC(=O)OC(C)CS(C)(=O)=O + ClCl -> CC(CS(C)(=O)=O)OC(=O)CCl + Cl: -95; -92
CC(=O)OC(C)CS(C)(=O)=O + ClCl -> CC(=O)OC(CCl)CS(C)(=O)=O + Cl: -109; -110
CC(=O)OC(C)CS(C)(=O)=O + C -> CC + CC(=O)OCCS(C)(=O)=O: 28; 24
CC(=O)OC(C)CS(C)(=O)=O + O -> CC(=O)O + CC(O)CS(C)(=O)=O: 9; -1
CC(=O)OC(C)C[SiH3] + O -> CC(=O)O + CC(O)C[SiH3]: 17; 11
CC(=O)OC(C)C[SiH3] + ClCl -> CC(=O)OC(C[SiH3])CCl + Cl: -114; -112
CC(=O)OC(C)C[SiH3] + ClCl -> CC(=O)OC(C)(Cl)C[SiH3] + Cl: -122; -116
CC(=O)OC(C)C[SiH3] + C -> CCOC(C)=O + CC[SiH3]: 28; 18
CC(=O)OC(C)C[SiH3] + C -> CC + CC(C[SiH3])OC=O: 41; 41
CC(=O)OC(C)Cc1ccco1 + ClCl -> CC(=O)OC(C)C(Cl)c1ccco1 + Cl: -114; -112
CC(=O)OC(C)Cc1ccco1 + ClCl -> CC(=O)OC(C)Cc1cc(Cl)co1 + Cl: -110; -107
CC(=O)OC(C)Cc1ccco1 + C -> CCOC(C)=O + CCc1ccco1: 26; 14
CC(=O)OC(C)Cc1ccco1 + ClCl -> CC(Cc1ccco1)OC(=O)CCl + Cl: -97; -92
CC(=O)OC(C)Cc1ccco1 + O[N+](=O)[O-] -> CC(=O)OC(C)Cc1occc1[N+](=O)[O-] + O: -123; -112
CC(=O)OC(C)Cc1ccco1 + O -> CC(=O)O + CC(O)Cc1ccco1: 11; 5
CC(=O)OC(C)Cc1ccco1 + O[N+](=O)[O-] -> CC(=O)OC(C)Cc1cc([N+](=O)[O-])co1 + O: -115; -107
CC(=O)OC(C)Cc1ccco1 + C -> CC(=O)OC(C)C + Cc1ccco1: 9; -2
CC(=O)OC(C)Cc1cccs1 + ClCl -> CC(=O)OC(CCl)Cc1cccs1 + Cl: -117; -113
CC(=O)OC(C)Cc1cccs1 + ClCl -> CC(=O)OC(C)Cc1sccc1Cl + Cl: -122; -117
CC(=O)OC(C)Cc1cccs1 + O[N+](=O)[O-] -> CC(=O)OC(C)Cc1sccc1[N+](=O)[O-] + O: -126; -117
CC(=O)OC(C)Cc1cccs1 + C -> CC + CC(=O)OCCc1cccs1: 29; 24
CC(=O)OC(C)Cc1cccs1 + ClCl -> CC(=O)OC(C)Cc1cc(Cl)cs1 + Cl: -117; -114
CC(=O)OC(C)Cc1cccs1 + C -> CC(=O)OC(C)C + Cc1cccs1: 12; 0
CC(=O)OC(C)Cc1cccs1 + O[N+](=O)[O-] -> CC(=O)OC(C)Cc1cc([N+](=O)[O-])cs1 + O: -123; -115
CC(=O)OC(C)Cc1cccs1 + ClCl -> CC(=O)OC(C)C(Cl)c1cccs1 + Cl: -117; -114